Conformers of CC(C)[C@@H](CO)[C@@H]1CC[C@H]2CCSC[C@H]2C1, calculated (isolated molecules, atoms numbered as in the SMILES, hydrogens last, ±0.1 kcal/mol)

conformer,shape,energy above the lowest (kcal/mol)
1,C1-C2-C4-C5 -74°; C2-C4-C5-O6 72°; C4-C5-O6-H27 64°; C2-C4-C7-C8 176°; C4 on C7 equatorial; C11 on C10 equatorial; C14 on C15 axial; C9 on C10 axial; C16 on C15 equatorial,0.00
2,C1-C2-C4-C5 52°; C2-C4-C5-O6 44°; C4-C5-O6-H27 63°; C2-C4-C7-C8 -74°; C4 on C7 equatorial; C11 on C10 equatorial; C14 on C15 axial; C9 on C10 axial; C16 on C15 equatorial,0.24
3,C1-C2-C4-C5 161°; C2-C4-C5-O6 -169°; C4-C5-O6-H27 179°; C2-C4-C7-C8 -97°; C4 on C7 equatorial; C11 on C10 equatorial; C14 on C15 axial; C9 on C10 axial; C16 on C15 equatorial,0.33
4,C1-C2-C4-C5 56°; C2-C4-C5-O6 -91°; C4-C5-O6-H27 -179°; C2-C4-C7-C8 -69°; C4 on C7 equatorial; C11 on C10 equatorial; C14 on C15 axial; C9 on C10 axial; C16 on C15 equatorial,0.80
5,C1-C2-C4-C5 161°; C2-C4-C5-O6 -166°; C4-C5-O6-H27 -72°; C2-C4-C7-C8 -96°; C4 on C7 equatorial; C11 on C10 equatorial; C14 on C15 axial; C9 on C10 axial; C16 on C15 equatorial,1.37